Calculated positions (Å), displacements from the relaxed shape (Å), forces (eV/Å, ±0.009) and work on the way back, half of force times distance (eV), distorted molecules. Atoms in the order of the SMILES, hydrogens last

## CC#C/C=C\Cc1ccc(C(F)(F)F)cc1

atom x y z dx dy dz Fx Fy Fz work
C1 1.060 3.598 3.232 0.092 0.020 0.141 -6.680 -1.462 -4.074 0.609
C2 0.896 2.124 3.057 -0.095 0.003 0.061 1.189 5.581 1.019 0.017
C3 0.951 0.970 2.883 -0.062 0.055 -0.038 -0.251 -6.139 0.838 0.177
C4 0.955 -0.499 2.933 -0.053 0.010 0.084 3.287 4.066 -9.973 0.486
C5 1.380 -1.107 1.695 0.065 0.099 -0.050 -2.582 -3.053 7.432 0.421
C6 1.790 -0.541 0.487 0.091 0.053 0.055 -8.420 1.206 -0.827 0.374
C7 0.496 -0.694 -0.517 -0.086 0.017 0.061 2.964 -0.922 -0.836 0.161
C8 0.710 -1.464 -1.687 0.000 0.041 0.025 5.823 -1.290 4.247 -0.027
C9 -0.145 -1.621 -2.641 0.187 -0.004 -0.013 -9.282 3.255 -3.262 0.853
C10 -1.447 -0.827 -2.522 0.068 0.099 -0.116 5.035 0.937 5.327 0.091
C11 -2.592 -0.791 -3.373 0.040 0.205 0.028 -2.506 -4.628 -3.292 0.571
F12 -3.814 -1.104 -2.708 0.016 -0.072 0.097 2.485 1.951 -1.530 0.125
F13 -2.415 -2.117 -4.141 0.129 -0.041 0.044 -0.541 3.045 0.854 0.079
F14 -2.758 0.163 -4.379 -0.117 0.090 -0.167 0.105 -1.884 2.857 0.329
C15 -1.484 -0.076 -1.159 0.175 0.049 0.115 -25.708 -1.329 -26.192 3.788
C16 -0.763 -0.020 -0.357 -0.146 0.005 0.010 23.752 1.516 23.781 1.611
H17 -0.118 3.918 3.412 -0.089 -0.012 0.069 3.121 -0.171 0.081 0.135
H18 1.227 4.007 2.212 -0.034 -0.024 0.066 0.204 -0.075 0.701 -0.021
H19 1.709 3.985 3.887 0.054 0.062 0.024 2.220 0.912 2.661 -0.120
H20 0.697 -1.067 3.656 -0.026 -0.026 -0.091 -1.843 -3.279 5.039 0.163
H21 1.286 -2.281 1.783 0.036 0.005 -0.001 0.423 2.334 -0.567 -0.014
H22 1.958 0.440 0.545 0.016 -0.018 -0.040 0.925 3.918 0.330 0.034
H23 2.518 -1.040 0.171 -0.070 0.049 0.131 5.959 -3.836 -3.352 0.522
H24 1.688 -2.128 -1.801 0.056 -0.083 0.084 -1.832 1.733 0.549 0.100
H25 -0.277 -2.128 -3.537 -0.052 0.111 -0.034 1.359 -1.528 -1.249 0.099
H26 -2.542 0.407 -1.099 0.043 0.001 0.005 1.801 -0.453 0.134 -0.039
H27 -0.706 0.576 0.584 0.022 -0.010 0.064 -1.005 -0.403 -0.695 0.031

Sum of the work: 10.556 eV. Energy above the relaxed shape: 9.609 eV

## CSc1ccc(-c2ccc(F)cc2)s1

atom x y z dx dy dz Fx Fy Fz work
C1 -2.185 1.442 3.769 0.094 -0.159 -0.090 -7.054 14.153 -3.346 1.306
S2 -1.098 2.947 2.961 0.025 0.182 -0.136 -0.123 -4.136 -0.059 0.374
C3 -0.136 1.669 1.963 0.148 -0.033 -0.034 -16.893 8.818 -2.571 1.352
C4 0.882 1.151 2.187 -0.093 -0.028 0.053 14.937 -5.360 3.245 0.534
C5 1.373 0.364 1.129 0.011 -0.011 0.096 -0.277 -1.830 -3.542 0.161
C6 0.499 0.254 0.036 0.105 -0.033 -0.026 -2.047 1.196 2.869 0.164
C7 0.411 -0.512 -1.164 -0.030 -0.046 0.031 4.662 -0.362 -1.560 0.086
C8 1.731 -0.707 -1.872 0.068 -0.025 -0.032 -0.568 1.390 0.842 0.050
C9 1.797 -1.409 -3.063 0.069 -0.005 -0.040 -9.851 0.778 7.258 0.487
C10 0.618 -2.007 -3.584 0.063 -0.108 -0.021 -1.323 6.000 7.137 0.441
F11 0.672 -2.748 -4.514 0.061 -0.155 0.196 0.989 -5.685 -7.681 0.282
C12 -0.618 -1.666 -3.090 0.055 0.033 -0.129 -0.579 1.224 3.845 0.244
C13 -0.698 -0.977 -1.772 0.024 0.005 0.001 -3.099 -0.361 -0.665 0.038
S14 -1.061 1.210 0.479 -0.075 -0.012 -0.016 3.181 -0.597 0.768 0.122
H15 -2.993 1.105 3.214 -0.055 -0.066 0.104 -0.839 -0.681 -1.583 0.037
H16 -2.783 2.327 4.570 0.086 0.152 -0.001 1.590 -3.019 -1.855 0.160
H17 -1.703 0.881 4.256 0.036 0.064 -0.126 7.095 -7.812 6.566 0.536
H18 1.601 1.464 2.953 0.014 0.100 -0.051 -0.623 -0.306 0.089 0.022
H19 2.345 -0.114 1.057 0.041 0.033 0.088 -0.109 0.044 0.367 -0.015
H20 2.632 -0.084 -1.470 0.064 0.180 -0.047 -1.693 -1.468 -0.822 0.167
H21 2.515 -1.457 -3.589 -0.150 0.117 -0.056 9.906 -0.735 -6.485 0.604
H22 -1.578 -1.969 -3.453 -0.012 0.136 -0.039 0.031 -0.492 -0.641 0.021
H23 -1.752 -0.771 -1.151 -0.078 0.066 0.129 2.685 -0.757 -2.180 0.270

Sum of the work: 7.444 eV. Energy above the relaxed shape: 7.190 eV

## CC(=O)NC=C=CP(C)C

atom x y z dx dy dz Fx Fy Fz work
C1 2.269 2.257 -2.917 -0.155 0.072 -0.005 8.838 -1.247 -3.300 0.722
C2 2.414 1.448 -1.773 -0.010 0.042 -0.152 0.306 -5.121 9.020 0.795
O3 3.453 0.784 -1.173 0.032 -0.083 0.010 -4.649 3.829 -4.188 0.254
N4 1.163 1.317 -1.005 -0.051 -0.018 -0.021 5.805 -1.633 1.499 0.149
C5 1.001 0.699 0.349 -0.052 0.069 0.132 16.732 1.418 -9.936 1.042
C6 -0.017 0.510 0.817 0.073 -0.024 -0.035 -19.321 -2.701 8.924 0.829
C7 -1.301 0.369 1.348 -0.053 -0.020 -0.098 2.934 2.137 1.132 0.155
P8 -2.476 -0.993 1.026 -0.017 -0.074 -0.029 -1.227 2.241 1.628 0.096
C9 -1.422 -2.058 0.201 -0.016 0.006 0.110 0.489 -2.803 -5.580 0.319
C10 -2.525 -1.766 2.733 -0.066 0.017 0.054 4.969 5.626 0.865 0.093
H11 1.465 2.809 -3.180 -0.036 0.075 -0.100 -2.543 1.407 -0.379 -0.117
H12 3.357 2.885 -2.900 0.095 0.008 -0.003 -3.111 -0.909 0.038 0.151
H13 2.705 1.533 -3.764 0.125 0.043 -0.030 -1.561 1.467 1.150 0.083
H14 0.366 1.686 -1.300 -0.051 -0.113 0.080 -3.850 2.160 -1.941 0.102
H15 1.915 0.098 0.539 -0.052 -0.084 -0.042 -0.311 0.876 0.369 0.036
H16 -1.561 1.160 2.236 0.003 0.044 0.047 0.438 -1.957 -2.349 0.098
H17 -1.892 -3.088 -0.110 0.068 -0.099 -0.040 0.638 1.783 1.049 0.088
H18 -1.225 -1.653 -0.913 -0.044 -0.024 -0.032 -0.481 -0.442 2.321 0.021
H19 -0.441 -2.222 0.559 0.029 0.063 -0.045 0.966 -0.224 0.841 0.012
H20 -1.429 -2.037 3.004 0.024 0.038 0.022 -2.006 0.387 -0.109 0.018
H21 -3.058 -2.532 2.500 0.029 0.138 -0.109 -3.517 -5.119 -0.410 0.382
H22 -2.986 -1.019 3.442 -0.100 0.110 0.004 0.459 -1.175 -0.645 0.089

Sum of the work: 5.415 eV. Energy above the relaxed shape: 5.476 eV